## Conformers, calculated (gas phase, atoms numbered as in the SMILES, hydrogens last, from a machine-learned potential, ±0.4 kJ/mol)

### COc1ccc(C(O)(O)CCC#N)cc1

conformer: shape | energy above the lowest (kJ/mol)
- 1: C1-O2-C3-C4 0°; C5-C6-C7-O8 -142°; C6-C7-O8-H21 59°; C6-C7-O9-H22 177°; C6-C7-C10-C11 164° | 0.00
- 2: C1-O2-C3-C4 0°; C5-C6-C7-O8 -37°; C6-C7-O8-H21 -59°; C6-C7-O9-H22 -176°; C6-C7-C10-C11 -166° | 0.73
- 3: C1-O2-C3-C4 1°; C5-C6-C7-O8 168°; C6-C7-O8-H21 -173°; C6-C7-O9-H22 51°; C6-C7-C10-C11 -59° | 1.40
- 4: C1-O2-C3-C4 179°; C5-C6-C7-O8 -26°; C6-C7-O8-H21 -58°; C6-C7-O9-H22 -178°; C6-C7-C10-C11 -62° | 2.21
- 5: C1-O2-C3-C4 -1°; C5-C6-C7-O8 138°; C6-C7-O8-H21 -55°; C6-C7-O9-H22 -174°; C6-C7-C10-C11 65° | 2.36

### CN[C@@]12CCN[C@@H]1CC[C@@](C)(Br)N2

- 1: C1-N2-C3-C4 64°; N2 on C3 axial; C4 on C3 equatorial; N6 on C7 axial; C11 on C10 equatorial; Br12 on C10 axial | 0.00
- 2: C1-N2-C3-C4 72° | 16.02
- 3: C1-N2-C3-C4 61° | 17.75
- 4: C1-N2-C3-C4 -157° | 26.20

### CN[C@@]12CCN[C@@H]1CC[C@](C)(Br)N2

- 1: C1-N2-C3-C4 -166° | 0.00
- 2: C1-N2-C3-C4 -54° | 2.29
- 3: C1-N2-C3-C4 -171° | 2.46
- 4: C1-N2-C3-C4 -51° | 14.42
- 5: C1-N2-C3-C4 -45°; N2 on C3 axial; C4 on C3 equatorial; N6 on C7 axial; C11 on C10 axial; Br12 on C10 equatorial | 16.42

### CN[C@@]12CCN[C@H]1CC[C@](C)(Br)N2

- 1: C1-N2-C3-C4 63° | 0.00
- 2: C1-N2-C3-C4 60°; N2 on C3 axial; C4 on C3 equatorial; N6 on C7 equatorial; C11 on C10 axial; Br12 on C10 equatorial | 15.51
- 3: C1-N2-C3-C4 175° | 16.97
- 4: C1-N2-C3-C4 -50° | 20.24
- 5: C1-N2-C3-C4 68°; N2 on C3 axial; C4 on C3 equatorial; N6 on C7 equatorial; C11 on C10 axial; Br12 on C10 equatorial | 20.56